**Conformers, calculated (gas phase, atoms numbered as in the SMILES, hydrogens last, from a machine-learned potential, ±0.004 eV)**

C1C[C@H]2CCC[C@@]23CCSC[C@H]3C1:

conformer	shape	ΔE (eV)
1	differs in other angles	0.000
2	differs in other angles	0.069
3	differs in other angles	0.284

C1C[C@H]2CCC[C@@]23CCSC[C@@H]3C1:

conformer	shape	ΔE (eV)
1	differs in other angles	0.000
2	differs in other angles	0.058

C1C[C@H]2CCC[C@]23CN[C@H]3C1:

conformer	shape	ΔE (eV)
1	C4 on C3 equatorial; C6 on C7 axial; C8 on C7 equatorial; N9 on C10 equatorial	0.000
2	differs in other angles	0.043
3	differs in other angles	0.084
4	differs in other angles	0.164

C1C[C@H]2CCC[C@]23CN[C@@H]3C1:

conformer	shape	ΔE (eV)
1	differs in other angles	0.000
2	differs in other angles	0.095
3	differs in other angles	0.110
4	differs in other angles	0.173
5	differs in other angles	0.220

C1C[C@H]2CCC[C@@]23CN[C@H]3C1:

conformer	shape	ΔE (eV)
1	differs in other angles	0.000
2	differs in other angles	0.096

C1C[C@H]2CCC[C@@]23CN[C@@H]3C1:

conformer	shape	ΔE (eV)
1	differs in other angles	0.000
2	differs in other angles	0.095